A distorted molecule, computed positions (Å) and forces (eV/Å, ±0.009). Atoms in the order of the SMILES, hydrogens last

O=C(O)[C@@H](Cc1ccccc1)Nc1ccco1

Energy above the relaxed shape: 2.163 eV

atom x y z Fx Fy Fz
O1 2.283 0.676 -2.543 0.148 -0.880 3.094
C2 2.262 0.320 -1.348 0.065 0.647 -2.592
O3 3.146 -0.536 -0.837 -0.586 -0.103 1.203
C4 1.211 0.850 -0.350 1.930 1.096 -0.602
C5 -0.102 1.040 -1.094 0.828 4.528 0.837
C6 -0.831 -0.148 -1.401 -1.475 0.345 2.022
C7 -0.560 -0.790 -2.513 2.144 -2.020 -5.863
C8 -1.160 -1.991 -2.890 -3.254 1.329 7.006
C9 -2.123 -2.505 -1.895 0.587 1.015 -1.437
C10 -2.514 -1.787 -0.729 1.887 -1.242 -3.041
C11 -1.815 -0.637 -0.560 -1.176 2.738 4.593
N12 1.167 -0.036 0.818 0.694 1.073 -0.797
C13 0.763 0.613 1.976 2.241 -0.704 -2.882
C14 -0.151 0.346 2.814 -4.568 -1.294 5.719
C15 -0.003 1.265 3.999 0.335 -0.110 -3.082
C16 0.949 2.115 3.551 0.634 -1.874 -0.554
O17 1.515 1.609 2.346 0.677 2.989 1.453
H18 2.832 -0.694 0.113 0.474 0.307 -1.351
H19 1.657 1.866 -0.026 -0.901 -1.526 -0.412
H20 0.130 1.744 -1.961 -0.283 -1.374 0.751
H21 -0.669 1.705 -0.426 -0.291 -0.325 -0.074
H22 0.173 -0.359 -3.260 -0.767 -0.378 1.162
H23 -1.013 -2.556 -3.689 0.954 -1.927 -3.530
H24 -2.664 -3.390 -2.143 -0.119 -0.661 -0.097
H25 -3.222 -2.170 -0.055 -0.795 -0.246 0.665
H26 -2.118 -0.019 0.445 1.038 -1.211 -2.557
H27 0.530 -0.746 0.567 -0.869 -1.189 0.174
H28 -0.868 -0.459 2.857 0.105 -0.004 -0.509
H29 -0.618 1.347 4.863 -0.190 -0.039 0.326
H30 1.508 2.880 3.989 0.539 1.040 0.375